# Reaction enthalpies from bond strengths, computed (isolated molecules, 298.15 K, bond dissociation enthalpies in kJ/mol, machine-learned potential, ±1.8 kJ/mol)

C=COO + CCl → C=COOC + Cl: ΔH -4.8 kJ/mol
  broken: O-H in C=COO 364.4, C-Cl in CCl 349.7
  formed: O-C in C=COOC 287.8, H-Cl in Cl 431.1

C=CP(=O)(O)O + BrBr → Br + O=P(O)(O)C=CBr: ΔH -43.4 kJ/mol
  broken: H-C in C=CP(=O)(O)O 462.9, Br-Br in BrBr 192.5
  formed: H-Br in Br 364.7, C-Br in O=P(O)(O)C=CBr 334.1